## Geometry (calculated, gas phase, Å, at the energy minimum)

### C=C[C@H]1CC[C@H](/N=C/c2ccoc2C)CC[C@H](C)C1, C17H25NO

Rotational constants (GHz): 0.888, 0.143, 0.134

44
C17H25NO
C 4.3706 1.1758 -0.8831
C -4.4579 0.1282 -0.0412
H 2.0064 -1.1812 -2.0229
C 0.2140 -0.3355 -0.4445
H -2.3090 2.0204 1.0125
C 4.6213 -0.3918 -2.4683
C -2.2056 0.4066 -1.0199
H -4.6933 -0.5143 -0.8907
C -0.0044 -0.7839 1.0046
H -0.3902 1.0503 -1.9304
C -1.6220 0.6139 2.4860
C 2.3442 -0.3481 -1.3947
H 6.4664 1.8663 -1.1999
H -3.5675 1.2872 1.9645
H 0.8694 -1.3768 1.2792
C -2.9646 0.0942 0.2775
O 5.7918 0.2910 -2.3641
H -4.7651 1.1445 -0.2965
H 4.7901 -1.0911 -4.4703
H -2.3350 -0.4360 -1.7057
H 3.9443 1.7901 -0.1112
C 4.5874 -1.4802 -3.4732
H 3.6109 -1.9568 -3.4806
H 0.2353 1.2832 1.5890
N 1.5685 0.1929 -0.5431
H -3.4904 -1.9748 3.9622
H -4.0702 -0.8374 2.6342
H 0.4110 0.1527 2.8969
C -2.0811 -0.5610 3.3092
H -2.7084 1.2570 -1.4920
C 5.6167 1.2395 -1.3948
H -0.8554 -1.4626 1.0550
C 3.7100 0.1069 -1.5834
C -3.2757 -1.1523 3.2950
H -2.7229 -0.9194 0.5965
C -0.7271 0.7619 -0.9318
H 5.3389 -2.2361 -3.2484
C -2.6405 1.0651 1.4293
H 0.0969 -1.2128 -1.0997
C -0.1819 0.3654 2.0049
H -1.5434 1.4504 3.1919
H -1.3370 -0.9386 4.0055
H -0.5842 1.6458 -0.3090
H -5.0613 -0.1984 0.8055

### C=C[C@H](c1ncccn1)c1ccccc1CNC#N, C15H14N4

Rotational constants (GHz): 0.405, 0.346, 0.264

33
C15H14N4
C -1.7712 2.5229 -1.1096
C 3.7061 0.2844 1.1209
C 0.0039 -2.4252 -2.5610
H -0.8419 4.4585 -1.2062
C 0.5933 2.8904 -0.9284
C -0.3394 -1.3009 2.9736
N -1.9101 -1.7044 0.7855
H -3.3858 -2.3699 2.0550
H 1.4386 3.5654 -0.9068
H 2.9267 1.8290 -0.8555
C -0.2715 0.6432 -0.8093
C -0.7122 -1.6385 -1.7608
C -0.6657 -1.2338 0.7220
H 1.7365 0.1048 1.2368
H -1.7781 -1.5338 -1.9106
H 0.9613 -1.0984 -0.5947
C -1.6170 -1.8087 3.1508
C -1.5595 1.1592 -0.9644
N 2.4644 0.6836 0.8154
C -0.6886 3.3948 -1.0941
C 0.8199 1.5209 -0.7854
H -0.4575 -2.9639 -3.3755
H -2.0015 -2.0467 4.1301
H 1.0698 -2.5523 -2.4213
C 2.2304 1.0346 -0.5948
H -2.4039 0.4825 -0.9618
C -0.1004 -0.8601 -0.6314
H -2.7756 2.9024 -1.2319
N 0.1424 -1.0088 1.7662
H 2.4425 0.1871 -1.2531
C -2.3746 -1.9878 2.0049
H 0.3193 -1.1194 3.8126
N 4.7995 -0.0112 1.3827

### C[C@H]1OC[C@]2(P(C)C)CCCN[C@H]12, C10H20NOP

Rotational constants (GHz): 0.927, 0.636, 0.524

33
C10H20NOP
H 2.0485 0.7018 -1.4059
O 1.0796 -0.8787 1.8068
H 1.0922 -2.5617 -1.9786
H 0.5026 -2.1140 -3.5879
H 1.7742 -1.1630 -2.8334
H -1.3055 -1.2659 2.9383
H -2.5493 -1.3977 -1.0288
C 0.3719 -0.1462 -0.3235
H -1.9047 1.6644 -0.1322
C 1.0353 -1.2843 0.4394
H -1.2841 -2.6130 -0.7499
C 0.8611 -1.7232 -2.6363
C -0.2058 2.6869 0.3012
C -1.6650 -1.8710 -1.4524
C 0.0799 0.1137 2.0541
H -1.5112 -0.3703 0.7198
N -1.2050 1.6609 0.5986
H 0.5905 1.0388 2.3350
C 0.7211 2.3206 -0.8502
H -1.5965 0.4377 3.3428
H 1.4779 3.0968 -0.9784
H 2.0583 -1.4688 0.1098
H 0.4712 -2.2190 0.3542
C 1.3918 0.9791 -0.5773
C -0.8267 -0.3174 3.1831
H 2.0299 1.0673 0.3077
H 0.1458 2.2667 -1.7768
H -0.7398 3.6131 0.0918
H -0.2613 -0.4438 4.1045
C -0.6627 0.3181 0.7276
H 0.3872 2.8622 1.2017
H -1.9759 -2.3861 -2.3617
P -0.4253 -0.6039 -1.9430